Conformers (computed, isolated molecules, atoms numbered as in the SMILES, hydrogens last, from a machine-learned potential, ±0.1 kcal/mol)

N[C@H]1CCC=C[C@H]1Cl:

conformer	shape	relative energy (kcal/mol)
1	H9-N1-C2-C3 55°	0.00
2	H9-N1-C2-C3 -68°	0.37
3	H9-N1-C2-C3 67°	1.47
4	H9-N1-C2-C3 65°	2.52
5	H9-N1-C2-C3 -67°	3.82

N[C@H]1CCC=C[C@@H]1Cl:

conformer	shape	relative energy (kcal/mol)
1	H9-N1-C2-C3 -179°	0.00
2	H9-N1-C2-C3 -178°	0.37
3	H9-N1-C2-C3 -69°	0.96
4	H9-N1-C2-C3 172°	1.81
5	H9-N1-C2-C3 65°	2.91

N[C@H]1CCC=C[C@H]1OC(F)(F)F:

conformer	shape	relative energy (kcal/mol)
1	H13-N1-C2-C3 -65°; C6-C7-O8-C9 -101°; C7-O8-C9-F10 176°	0.00
2	H13-N1-C2-C3 59°; C6-C7-O8-C9 -97°; C7-O8-C9-F10 -65°	0.27
3	H13-N1-C2-C3 175°; C6-C7-O8-C9 -137°; C7-O8-C9-F10 -58°	0.34
4	H13-N1-C2-C3 69°; C6-C7-O8-C9 -131°; C7-O8-C9-F10 -177°	1.12
5	H13-N1-C2-C3 55°; C6-C7-O8-C9 -146°; C7-O8-C9-F10 -178°	3.24

NC[C@H]1C=CCC[C@@H]1CCl:

conformer	shape	relative energy (kcal/mol)
1	H11-N1-C2-C3 59°; N1-C2-C3-C4 -70°; C7-C8-C9-Cl10 -65°	0.00
2	H11-N1-C2-C3 -180°; N1-C2-C3-C4 -66°; C7-C8-C9-Cl10 65°	0.82
3	H11-N1-C2-C3 -177°; N1-C2-C3-C4 169°; C7-C8-C9-Cl10 -66°	1.00
4	H11-N1-C2-C3 -65°; N1-C2-C3-C4 -63°; C7-C8-C9-Cl10 -64°	1.06
5	H11-N1-C2-C3 166°; N1-C2-C3-C4 64°; C7-C8-C9-Cl10 68°	1.65

NC[C@H]1CCC=C[C@@H]1CN:

conformer	shape	relative energy (kcal/mol)
1	H11-N1-C2-C3 -172°; N1-C2-C3-C4 -65°; C7-C8-C9-N10 -68°; C8-C9-N10-H25 177°	0.00
2	H11-N1-C2-C3 -174°; N1-C2-C3-C4 68°; C7-C8-C9-N10 -67°; C8-C9-N10-H25 176°	0.22
3	H11-N1-C2-C3 58°; N1-C2-C3-C4 67°; C7-C8-C9-N10 -65°; C8-C9-N10-H25 178°	0.27
4	H11-N1-C2-C3 66°; N1-C2-C3-C4 56°; C7-C8-C9-N10 57°; C8-C9-N10-H25 -62°	0.87
5	H11-N1-C2-C3 -62°; N1-C2-C3-C4 -63°; C7-C8-C9-N10 -64°; C8-C9-N10-H25 51°	0.88

NC[C@H]1C=CCC[C@@H]1CO:

conformer	shape	relative energy (kcal/mol)
1	H11-N1-C2-C3 179°; N1-C2-C3-C4 157°; C7-C8-C9-O10 162°; C8-C9-O10-H25 67°; hydrogen bond O10-H···N1 1.84 Å	0.00
2	H11-N1-C2-C3 54°; N1-C2-C3-C4 -77°; C7-C8-C9-O10 162°; C8-C9-O10-H25 4°; hydrogen bond O10-H···N1 1.99 Å	1.35
3	H11-N1-C2-C3 -148°; N1-C2-C3-C4 173°; C7-C8-C9-O10 167°; C8-C9-O10-H25 48°; hydrogen bond O10-H···N1 1.92 Å	2.88
4	H11-N1-C2-C3 177°; N1-C2-C3-C4 -67°; C7-C8-C9-O10 -61°; C8-C9-O10-H25 -71°	3.60
5	H11-N1-C2-C3 68°; N1-C2-C3-C4 65°; C7-C8-C9-O10 -66°; C8-C9-O10-H25 175°	3.98